## Bond dissociation enthalpies, computed (isolated molecules, 298.15 K, ±0.5 kcal/mol)

### Nc1ccc(CO)o1

bond: radicals formed | bond dissociation enthalpy (kcal/mol)
C-O: [CH2]c1ccc(N)o1 + hydroxyl radical ([OH]) | 75.8
N-H: [NH]c1ccc(CO)o1 + hydrogen atom ([H]) | 78.3
C-H: Nc1ccc([CH]O)o1 + hydrogen atom ([H]) | 80.8
O-H: Nc1ccc(C[O])o1 + hydrogen atom ([H]) | 106.1
C-C: Nc1cc[c]o1 + [CH2]O | 108.6
C-N: amino radical ([NH2]) + OCc1cc[c]o1 | 111.0
C-H: Nc1c[c]c(CO)o1 + hydrogen atom ([H]) | 119.6
C-H: Nc1[c]cc(CO)o1 + hydrogen atom ([H]) | 120.6

### O=Cc1nc(C(F)(F)F)c[nH]1

C-H: O=[C]c1nc(C(F)(F)F)c[nH]1 + hydrogen atom ([H]) | 94.8
C-C: formyl radical ([CH]=O) + FC(F)(F)c1c[nH][c]n1 | 105.4
N-H: O=CC1=NC(C(F)(F)F)=C[N]1 + hydrogen atom ([H]) | 105.9
C-C: O=Cc1n[c]c[nH]1 + F[C](F)F | 114.3
C-F: O=Cc1nc([C](F)F)c[nH]1 + fluorine atom ([F]) | 121.6
C-H: O=Cc1nc(C(F)(F)F)[c][nH]1 + hydrogen atom ([H]) | 121.9

### CN(C=CC1CO1)CCC#N

C-N: methyl radical ([CH3]) + N#CCC[N]C=CC1CO1 | 66.5
C-N: C[N]C=CC1CO1 + [CH2]CC#N | 69.1
C-C: [CH2]N(C)C=CC1CO1 + [CH2]C#N | 73.7
C-H: CN([CH]CC#N)C=CC1CO1 + hydrogen atom ([H]) | 91.1
C-H: [CH2]N(C=CC1CO1)CCC#N + hydrogen atom ([H]) | 91.2
C-H: CN(C=CC1CO1)C[CH]C#N + hydrogen atom ([H]) | 93.5
C-H: CN(C=C[C]1CO1)CCC#N + hydrogen atom ([H]) | 93.9
C-N: C[N]CCC#N + [CH]=CC1CO1 | 95.9
C-H: CN(C=CC1[CH]O1)CCC#N + hydrogen atom ([H]) | 103.2
C-H: CN([C]=CC1CO1)CCC#N + hydrogen atom ([H]) | 106.6
C-C: [CH]=CN(C)CCC#N + [CH]1CO1 | 108.8
C-H: CN(C=[C]C1CO1)CCC#N + hydrogen atom ([H]) | 111.3
C-C: [CH2]CN(C)C=CC1CO1 + [C]#N | 120.1

### CC(=CN)C1CCC1

C-H: CC(=CN)[C]1CCC1 + hydrogen atom ([H]) | 82.7
N-H: CC(=C[NH])C1CCC1 + hydrogen atom ([H]) | 83.9
C-H: [CH2]C(=CN)C1CCC1 + hydrogen atom ([H]) | 84.9
C-C: methyl radical ([CH3]) + NC=[C]C1CCC1 | 99.4
C-C: C[C]=CN + [CH]1CCC1 | 100.5
C-H: CC(=CN)C1C[CH]C1 + hydrogen atom ([H]) | 100.5
C-N: [CH]=C(C)C1CCC1 + amino radical ([NH2]) | 100.7
C-H: CC(=CN)C1[CH]CC1 + hydrogen atom ([H]) | 100.8
C-H: CC(=[C]N)C1CCC1 + hydrogen atom ([H]) | 105.7

### CC(C)(C)C1CCCC(CO)N1

C-C: tert-butyl radical (C[C](C)C) + OCC1CCC[CH]N1 | 79.0
C-C: CC(C)(C)C1CCC[CH]N1 + [CH2]O | 81.8
C-C: methyl radical ([CH3]) + C[C](C)C1CCCC(CO)N1 | 86.9
C-H: CC(C)(C)C1CCC[C](CO)N1 + hydrogen atom ([H]) | 90.6
C-H: CC(C)(C)[C]1CCCC(CO)N1 + hydrogen atom ([H]) | 91.7
N-H: CC(C)(C)C1CCCC(CO)[N]1 + hydrogen atom ([H]) | 93.4
C-H: CC(C)(C)C1CCCC([CH]O)N1 + hydrogen atom ([H]) | 93.9
C-O: [CH2]C1CCCC(C(C)(C)C)N1 + hydroxyl radical ([OH]) | 96.0
C-H: CC(C)(C)C1C[CH]CC(CO)N1 + hydrogen atom ([H]) | 98.6
C-H: CC(C)(C)C1[CH]CCC(CO)N1 + hydrogen atom ([H]) | 99.3
C-H: CC(C)(C)C1CC[CH]C(CO)N1 + hydrogen atom ([H]) | 99.9
C-H: [CH2]C(C)(C)C1CCCC(CO)N1 + hydrogen atom ([H]) | 101.9
O-H: CC(C)(C)C1CCCC(C[O])N1 + hydrogen atom ([H]) | 105.2

### CN(CF)C(=O)CC(N)=O

C-C: CN([C]=O)CF + [CH2]C(N)=O | 84.2
C-C: [CH2]C(=O)N(C)CF + N[C]=O | 85.3
C-N: methyl radical ([CH3]) + NC(=O)CC(=O)[N]CF | 93.4
C-H: CN(CF)C(=O)[CH]C(N)=O + hydrogen atom ([H]) | 93.6
C-N: C[N]CF + NC(=O)C[C]=O | 93.9
C-H: [CH2]N(CF)C(=O)CC(N)=O + hydrogen atom ([H]) | 96.0
C-N: C[N]C(=O)CC(N)=O + [CH2]F | 96.3
C-H: CN([CH]F)C(=O)CC(N)=O + hydrogen atom ([H]) | 99.6
C-N: CN(CF)C(=O)C[C]=O + amino radical ([NH2]) | 101.8
C-F: [CH2]N(C)C(=O)CC(N)=O + fluorine atom ([F]) | 108.4
N-H: CN(CF)C(=O)CC([NH])=O + hydrogen atom ([H]) | 115.0